Conformers, calculated (gas phase, atoms numbered as in the SMILES, hydrogens last, machine-learned potential, ±0.1 kcal/mol)

CC(=O)OCNCC(N)=O

| conformer | shape | ΔE (kcal/mol) |
| --- | --- | --- |
| 1 | C1-C2-O4-C5 -179°; C2-O4-C5-N6 -71°; O4-C5-N6-C7 -57°; C5-N6-C7-C8 -159°; N6-C7-C8-N9 17° | 0.00 |
| 2 | C1-C2-O4-C5 172°; C2-O4-C5-N6 -76°; O4-C5-N6-C7 -59°; C5-N6-C7-C8 79°; N6-C7-C8-N9 -154° | 0.59 |
| 3 | C1-C2-O4-C5 179°; C2-O4-C5-N6 -175°; O4-C5-N6-C7 63°; C5-N6-C7-C8 83°; N6-C7-C8-N9 18° | 1.79 |
| 4 | C1-C2-O4-C5 179°; C2-O4-C5-N6 177°; O4-C5-N6-C7 -61°; C5-N6-C7-C8 -159°; N6-C7-C8-N9 16° | 1.88 |

CC(=O)Nc1cc(C#N)on1

| conformer | shape | ΔE (kcal/mol) |
| --- | --- | --- |
| 1 | C1-C2-N4-C5 180°; C2-N4-C5-C6 0° | 0.00 |
| 2 | C1-C2-N4-C5 -1°; C2-N4-C5-C6 -180° | 3.84 |
| 3 | C1-C2-N4-C5 0°; C2-N4-C5-C6 0° | 4.64 |
| 4 | C1-C2-N4-C5 176°; C2-N4-C5-C6 179° | 7.22 |

C#CCCOC(=O)OCC(C)(C)C

| conformer | shape | ΔE (kcal/mol) |
| --- | --- | --- |
| 1 | C2-C3-C4-O5 175°; C3-C4-O5-C6 81°; C4-O5-C6-O7 1°; O5-C6-O8-C9 -179°; C6-O8-C9-C10 -180° | 0.00 |
| 2 | C2-C3-C4-O5 -175°; C3-C4-O5-C6 -82°; C4-O5-C6-O7 0°; O5-C6-O8-C9 -178°; C6-O8-C9-C10 105° | 0.20 |
| 3 | C2-C3-C4-O5 -180°; C3-C4-O5-C6 -180°; C4-O5-C6-O7 0°; O5-C6-O8-C9 180°; C6-O8-C9-C10 -180° | 0.28 |
| 4 | C2-C3-C4-O5 61°; C3-C4-O5-C6 79°; C4-O5-C6-O7 1°; O5-C6-O8-C9 -179°; C6-O8-C9-C10 -179° | 0.47 |
| 5 | C2-C3-C4-O5 179°; C3-C4-O5-C6 175°; C4-O5-C6-O7 -1°; O5-C6-O8-C9 -178°; C6-O8-C9-C10 102° | 0.61 |